**Vibrations, computed (isolated molecules, harmonic)**

NN[C@@H]1CCOC[C@H](C(F)(F)F)C1, C7H13F3N2O

Frequencies (harmonic, cm-1): 53, 74, 101, 124, 168, 197, 228, 236, 289, 314, 334, 366, 387, 416, 483, 486, 510, 541, 583, 604, 691, 816, 832, 848, 878, 916, 937, 950, 972, 1032, 1051, 1090, 1124, 1130, 1148, 1170, 1186, 1204, 1221, 1234, 1267, 1297, 1305, 1309, 1326, 1338, 1351, 1374, 1394, 1401, 1410, 1420, 1445, 1479, 1493, 1511, 1515, 1521, 1682, 2894, 3009, 3022, 3026, 3052, 3062, 3082, 3091, 3110, 3114, 3428, 3527, 3573
Zero-point energy: 135.5 kcal/mol
Entropy at 298.15 K (vibrations below 60 cm^-1 counted as 60): 459.0 J/(mol K)
Rotational constants (GHz): 1.022, 0.582, 0.412

NNC1CCOCC1, C5H12N2O

Frequencies (harmonic, cm-1): 109, 151, 235, 248, 257, 361, 382, 462, 481, 512, 608, 808, 832, 840, 888, 922, 972, 1002, 1021, 1037, 1084, 1141, 1158, 1175, 1189, 1214, 1269, 1280, 1298, 1328, 1333, 1356, 1383, 1392, 1416, 1423, 1480, 1495, 1500, 1508, 1513, 1671, 2928, 2974, 2977, 3027, 3051, 3084, 3108, 3110, 3113, 3454, 3471, 3586
Zero-point energy: 113.8 kcal/mol
Entropy at 298.15 K (vibrations below 60 cm^-1 counted as 60): 360.6 J/(mol K)
Rotational constants (GHz): 4.288, 1.353, 1.105

NN[C@@H]1CCOCC[C@]1(F)/C=N/c1ccccc1, C13H18FN3O

Frequencies (harmonic, cm-1): 24, 44, 51, 102, 108, 131, 148, 174, 193, 243, 255, 260, 282, 295, 322, 355, 390, 416, 421, 430, 466, 516, 532, 562, 588, 595, 624, 643, 708, 770, 789, 832, 850, 852, 866, 871, 918, 921, 932, 975, 985, 988, 993, 1003, 1017, 1046, 1048, 1067, 1075, 1098, 1105, 1154, 1164, 1172, 1180, 1189, 1192, 1229, 1241, 1259, 1282, 1300, 1310, 1317, 1333, 1351, 1351, 1372, 1384, 1399, 1402, 1418, 1422, 1474, 1486, 1491, 1512, 1518, 1525, 1526, 1629, 1646, 1671, 1705, 2974, 3004, 3051, 3055, 3066, 3072, 3090, 3102, 3112, 3117, 3179, 3186, 3194, 3202, 3210, 3455, 3495, 3583
Zero-point energy: 191.0 kcal/mol
Entropy at 298.15 K (vibrations below 60 cm^-1 counted as 60): 537.2 J/(mol K)
Rotational constants (GHz): 0.666, 0.245, 0.220

NN[C@@H]1CCOCC[C@]1(F)/C=N\c1ccccc1, C13H18FN3O

Frequencies (harmonic, cm-1): 26, 45, 48, 75, 112, 126, 162, 204, 211, 232, 252, 278, 306, 335, 358, 369, 397, 410, 432, 456, 490, 505, 539, 554, 582, 624, 631, 704, 720, 762, 774, 782, 826, 839, 841, 876, 895, 913, 925, 965, 977, 979, 997, 1002, 1015, 1025, 1039, 1046, 1078, 1098, 1102, 1139, 1153, 1170, 1175, 1183, 1188, 1210, 1220, 1267, 1270, 1297, 1309, 1319, 1332, 1348, 1351, 1382, 1392, 1396, 1406, 1426, 1430, 1460, 1479, 1484, 1502, 1509, 1517, 1523, 1628, 1646, 1681, 1733, 2983, 3008, 3035, 3048, 3059, 3098, 3103, 3104, 3106, 3109, 3169, 3182, 3191, 3198, 3210, 3477, 3484, 3583
Zero-point energy: 191.0 kcal/mol
Entropy at 298.15 K (vibrations below 60 cm^-1 counted as 60): 532.2 J/(mol K)
Rotational constants (GHz): 0.863, 0.269, 0.235

NN[C@@H]1CCS[C@@H]1NO, C4H11N3OS

Frequencies (harmonic, cm-1): 70, 118, 154, 193, 204, 258, 286, 350, 381, 463, 485, 544, 585, 691, 713, 782, 788, 837, 858, 872, 981, 996, 1021, 1034, 1069, 1088, 1139, 1183, 1194, 1212, 1234, 1296, 1313, 1324, 1338, 1366, 1394, 1429, 1490, 1497, 1506, 1513, 1675, 3041, 3065, 3072, 3102, 3118, 3134, 3460, 3479, 3501, 3566, 3579
Zero-point energy: 107.3 kcal/mol
Entropy at 298.15 K (vibrations below 60 cm^-1 counted as 60): 397.2 J/(mol K)
Rotational constants (GHz): 1.973, 1.140, 0.897

NN[C@@H]1CCSC[C@@H](C[C@H]2CC[C@H]2C(F)F)C1, C12H22F2N2S

Frequencies (harmonic, cm-1): 19, 41, 62, 72, 87, 102, 132, 136, 169, 197, 212, 228, 268, 280, 285, 296, 332, 352, 396, 412, 434, 452, 503, 541, 557, 575, 606, 683, 703, 718, 788, 801, 815, 840, 866, 879, 896, 918, 931, 937, 964, 973, 992, 1016, 1027, 1039, 1069, 1075, 1087, 1107, 1118, 1123, 1135, 1155, 1166, 1177, 1195, 1214, 1226, 1236, 1240, 1257, 1261, 1273, 1279, 1287, 1295, 1300, 1328, 1329, 1338, 1339, 1356, 1377, 1379, 1390, 1405, 1415, 1421, 1458, 1464, 1480, 1484, 1489, 1492, 1498, 1509, 1511, 1670, 2958, 2989, 3012, 3031, 3035, 3045, 3052, 3060, 3063, 3064, 3075, 3081, 3085, 3095, 3096, 3106, 3113, 3119, 3137, 3449, 3472, 3582
Zero-point energy: 213.9 kcal/mol
Entropy at 298.15 K (vibrations below 60 cm^-1 counted as 60): 561.8 J/(mol K)
Rotational constants (GHz): 0.632, 0.231, 0.199